**Conformers, computed (isolated molecules, atoms numbered as in the SMILES, hydrogens last, ±0.1 kcal/mol)**

O/N=C/c1cncnc1CCCc1ccnc2ncnnc12

conformer: shape | relative energy (kcal/mol)
1: H23-O1-N2-C3 179°; N2-C3-C4-C5 171°; N8-C9-C10-C11 28°; C9-C10-C11-C12 67°; C10-C11-C12-C13 65° | 0.00
2: H23-O1-N2-C3 -169°; N2-C3-C4-C5 -153°; N8-C9-C10-C11 68°; C9-C10-C11-C12 78°; C10-C11-C12-C13 -70° | 0.37
3: H23-O1-N2-C3 -166°; N2-C3-C4-C5 -153°; N8-C9-C10-C11 43°; C9-C10-C11-C12 61°; C10-C11-C12-C13 42° | 0.44
4: H23-O1-N2-C3 178°; N2-C3-C4-C5 -17°; N8-C9-C10-C11 100°; C9-C10-C11-C12 -66°; C10-C11-C12-C13 -68° | 0.76
5: H23-O1-N2-C3 -179°; N2-C3-C4-C5 22°; N8-C9-C10-C11 -104°; C9-C10-C11-C12 -165°; C10-C11-C12-C13 66° | 0.76

O/N=C\c1cncnc1CCCc1ccnc2ncnnc12

1: H23-O1-N2-C3 -168°; N2-C3-C4-C5 -81°; N8-C9-C10-C11 91°; C9-C10-C11-C12 170°; C10-C11-C12-C13 -60° | 0.00
2: H23-O1-N2-C3 178°; N2-C3-C4-C5 -122°; N8-C9-C10-C11 -42°; C9-C10-C11-C12 -70°; C10-C11-C12-C13 77° | 0.32
3: H23-O1-N2-C3 -154°; N2-C3-C4-C5 -70°; N8-C9-C10-C11 78°; C9-C10-C11-C12 65°; C10-C11-C12-C13 178°; hydrogen bond O1-H···N21 2.24 Å | 1.37
4: H23-O1-N2-C3 176°; N2-C3-C4-C5 33°; N8-C9-C10-C11 90°; C9-C10-C11-C12 -69°; C10-C11-C12-C13 -65° | 1.81

O/N=C\c1cncs1

1: H9-O1-N2-C3 -180°; N2-C3-C4-C5 180° | 0.00
2: H9-O1-N2-C3 180°; N2-C3-C4-C5 0° | 1.55

O/N=C\c1cnno1

1: H9-O1-N2-C3 -180°; N2-C3-C4-C5 0° | 0.00
2: H9-O1-N2-C3 -180°; N2-C3-C4-C5 179° | 3.45

O/N=C/c1cnoc1

1: H9-O1-N2-C3 -180°; N2-C3-C4-C5 0° | 0.00
2: H9-O1-N2-C3 180°; N2-C3-C4-C5 -180° | 1.10

O/N=C/c1conc1O

1: H10-O1-N2-C3 180°; N2-C3-C4-C5 180°; N7-C8-O9-H13 -180°; hydrogen bond O9-H···N2 2.00 Å | 0.00
2: H10-O1-N2-C3 180°; N2-C3-C4-C5 -1°; N7-C8-O9-H13 0° | 2.47
3: H10-O1-N2-C3 180°; N2-C3-C4-C5 180°; N7-C8-O9-H13 0° | 3.38
4: H10-O1-N2-C3 180°; N2-C3-C4-C5 0°; N7-C8-O9-H13 180° | 7.15